**Calculated electron affinities of radicals (gas phase, 298.15 K, machine-learned potential, ±1.9 kJ/mol)**

radical: anion | electron affinity (kJ/mol)
CSCCCC[NH]: CSCCCC[NH-] | 86
C#Cc1cc([NH])[nH]n1: C#Cc1cc([NH-])[nH]n1 | 183
C[C]([SiH3])C(=O)O: C[C-]([SiH3])C(=O)O | 208
C#CC1=N[N]C(N)=C1: C#Cc1cc(N)[n-]n1 | 244
[O]N=Cc1cnn[nH]1: [O-]N=Cc1cnn[nH]1 | 260
[C]#Cc1cc(N)[nH]n1: [C-]#Cc1cc(N)[nH]n1 | 288
CSC([O])CC(F)(F)F: CSC([O-])CC(F)(F)F | 288
ON=CC1=CN=N[N]1: ON=Cc1cnn[n-]1 | 345
CC([SiH3])C([O])=O: CC([SiH3])C(=O)[O-] | 352